## Bond dissociation enthalpies of C=NCOC(C)=O, calculated (isolated molecules, 298.15 K, from a machine-learned potential, ±0.019 eV)

bond: radicals formed | bond dissociation enthalpy (eV)
C-N: C=[N] + [CH2]OC(C)=O | 3.217
C-O: [CH2]N=C + CC([O])=O | 3.374
C-O: C=NC[O] + acetyl radical (C[C]=O) | 4.228
C-C: C=NCO[C]=O + methyl radical ([CH3]) | 4.075
C-H: [CH]=NCOC(C)=O + hydrogen atom ([H]) | 4.279
C-H: C=N[CH]OC(C)=O + hydrogen atom ([H]) | 3.624
C-H: [CH2]C(=O)OCN=C + hydrogen atom ([H]) | 4.307